Computed bonds broken and formed (gas phase, 298.15 K, bond dissociation enthalpies in kJ/mol, ±2 kJ/mol)

CC(O)(O)c1ccncc1 + OO (hydrogen peroxide) → OCC(O)(O)c1ccncc1 + O (water); broken C-H in CC(O)(O)c1ccncc1 432, O-O in OO (hydrogen peroxide) 210; formed C-O in OCC(O)(O)c1ccncc1 413, H-O in O (water) 496; ΔH 642 - 909 = -267 kJ/mol

CCCC(Cl)Cl + S (hydrogen sulfide) → CCS + CC(Cl)Cl; broken C-C in CCCC(Cl)Cl 377, S-H in S (hydrogen sulfide) 380; formed C-S in CCS 311, C-H in CC(Cl)Cl 430; ΔH 757 - 741 = 16 kJ/mol

CC(C)(S)CF + CCl (chloromethane) → CC(C)(C)S + FCCl; broken C-C in CC(C)(S)CF 361, C-Cl in CCl (chloromethane) 350; formed C-C in CC(C)(C)S 350, C-Cl in FCCl 355; ΔH 711 - 705 = 6 kJ/mol

C#CCOc1cccc([N+](=O)[O-])c1 + Cl (hydrogen chloride) → C#CC(Cl)Oc1cccc([N+](=O)[O-])c1 + [H][H] (hydrogen); broken C-H in C#CCOc1cccc([N+](=O)[O-])c1 366, Cl-H in Cl (hydrogen chloride) 431; formed C-Cl in C#CC(Cl)Oc1cccc([N+](=O)[O-])c1 289, H-H in [H][H] (hydrogen) 435; ΔH 797 - 724 = 73 kJ/mol